## Bonds broken and formed, calculated (gas phase, 298.15 K, bond dissociation enthalpies in kJ/mol, ±2 kJ/mol)

COC=CC1CC1 + CCl → C + COC=CC1CC1Cl; broken H-C in COC=CC1CC1 454.6, C-Cl in CCl 349.7; formed H-C in C 438.0, C-Cl in COC=CC1CC1Cl 385.9; ΔH 804.3 - 823.9 = -19.6 kJ/mol

COCC(C)(C)OC + CCl → COC + COC(C)(C)CCl; broken O-C in COCC(C)(C)OC 360.1, C-Cl in CCl 349.7; formed O-C in COC 349.5, C-Cl in COC(C)(C)CCl 355.4; ΔH 709.8 - 704.9 = 4.9 kJ/mol

CC(=O)NCOC(=O)NCC(C)C + S → CS + CCCNC(=O)OCNC(C)=O; broken C-C in CC(=O)NCOC(=O)NCC(C)C 373.6, S-H in S 380.5; formed C-S in CS 311.1, C-H in CCCNC(=O)OCNC(C)=O 415.2; ΔH 754.1 - 726.3 = 27.8 kJ/mol

COCC(=O)NCCN + S → COCC(=O)NCS + CN; broken C-C in COCC(=O)NCCN 320.4, S-H in S 380.5; formed C-S in COCC(=O)NCS 287.0, C-H in CN 387.8; ΔH 700.9 - 674.8 = 26.1 kJ/mol

C#CC1CCC=C1CC#N + Cl → N#CCCl + C#CC1C=CCC1; broken C-C in C#CC1CCC=C1CC#N 420.8, Cl-H in Cl 431.1; formed C-Cl in N#CCCl 297.3, C-H in C#CC1C=CCC1 481.8; ΔH 851.9 - 779.1 = 72.8 kJ/mol